## Electron affinities of radicals, calculated (gas phase, 298.15 K, ±3 kJ/mol)

| radical | anion | electron affinity (kJ/mol) |
| --- | --- | --- |
| CC(C)C1(S(C)(=O)=O)CSC(S([NH])(=O)=O)CC1B(O)OC(N)=O | CC(C)C1(S(C)(=O)=O)CSC(S([NH-])(=O)=O)CC1B(O)OC(N)=O | 375.7 |
| CC(C)C1(S(C)(=O)=O)CSC(S(N)(=O)=O)CC1B(O)OC([NH])=O | CC(C)C1(S(C)(=O)=O)CSC(S(N)(=O)=O)CC1B(O)OC([NH-])=O | 385.5 |
| [NH]C(CCO)C(=O)NCc1ccccc1 | [NH-]C(CCO)C(=O)NCc1ccccc1 | 210.7 |
| N[C](CCO)C(=O)NCc1ccccc1 | N[C-](CCO)C(=O)NCc1ccccc1 | 147.6 |
| NC(CC[O])C(=O)NCc1ccccc1 | NC(CC[O-])C(=O)NCc1ccccc1 | 250.7 |
| NC(CCO)C(=O)[N]Cc1ccccc1 | NC(CCO)C(=O)[N-]Cc1ccccc1 | 331.0 |